## Geometry and vibrations, calculated (gas phase, Å, at the energy minimum)

### N[C@@H]1C[C@@H](S(N)(=O)=O)C[C@@H]2CCCC[C@H]2CO1, C11H22N2O3S

Harmonic vibrations (cm^-1): 44, 58, 71, 97, 133, 164, 186, 202, 209, 237, 249, 286, 297, 311, 324, 354, 368, 374, 418, 429, 433, 460, 484, 495, 514, 551, 565, 607, 622, 658, 754, 781, 823, 852, 863, 873, 879, 900, 904, 932, 947, 968, 976, 994, 1029, 1059, 1080, 1083, 1090, 1103, 1116, 1133, 1138, 1153, 1161, 1184, 1187, 1209, 1232, 1243, 1264, 1277, 1283, 1303, 1311, 1323, 1329, 1339, 1359, 1370, 1373, 1382, 1386, 1391, 1394, 1403, 1410, 1418, 1423, 1445, 1486, 1489, 1490, 1494, 1495, 1506, 1520, 1593, 1676, 2991, 3001, 3003, 3006, 3012, 3019, 3023, 3028, 3052, 3054, 3060, 3063, 3069, 3075, 3076, 3080, 3105, 3124, 3505, 3538, 3587, 3650
Zero-point energy: 215.7 kcal/mol
Entropy at 298.15 K (vibrations below 60 cm^-1 counted as 60): 534.6 J/(mol K)
Rotational constants (GHz): 0.562, 0.356, 0.246

39
C11H22N2O3S
C -2.4049 1.6684 -1.7893
N 3.1041 -1.9349 1.0318
H 3.9893 -1.9619 0.5430
C -0.4107 -1.2421 -0.1794
H -1.5587 3.2649 -2.9792
H 0.8716 0.5064 1.6650
C -2.0368 0.2653 -1.3307
C -1.3122 2.2459 -2.6775
H 0.8143 2.6192 -2.5984
H -0.7909 0.8406 0.2934
H 1.4997 -0.7379 2.7304
H -0.0285 2.8804 -1.0796
C 2.5165 -0.6370 0.8779
H -1.3287 -1.8254 -0.2696
H -2.5334 2.3096 -0.9122
C 1.2351 -0.5193 1.6961
N -0.6102 -1.8518 3.8079
H 2.5148 -2.6330 0.5952
C 1.7837 0.8966 -0.8331
C -0.6916 0.2146 -0.5999
H 1.7395 1.5343 0.0558
H -1.2378 1.6510 -3.5928
H -1.9882 -0.4014 -2.1995
H -2.8083 -0.1337 -0.6690
S -1.2554 -1.3164 2.3892
O -2.2543 -2.2593 1.9899
O -1.5764 0.0690 2.5596
C 0.0269 2.2216 -1.9540
H -3.3603 1.6543 -2.3158
H 2.4778 1.3691 -1.5325
C 0.1180 -1.4529 1.2476
C 0.4104 0.8165 -1.4856
O 2.3115 -0.3821 -0.5095
H 0.3117 -1.6836 -0.8640
H 3.2297 0.0986 1.2662
H -0.6337 -1.1291 4.5125
H -1.0644 -2.7012 4.1104
H 0.4205 -2.4959 1.3685
H 0.5103 0.1727 -2.3688

### N[C@@H]1C[C@H](S(N)(=O)=O)C[C@@H]2CCCC[C@@H]2CO1, C11H22N2O3S

Harmonic vibrations (cm^-1): 52, 60, 82, 112, 131, 154, 174, 198, 208, 221, 260, 275, 293, 306, 322, 332, 355, 378, 410, 425, 453, 458, 486, 510, 518, 556, 571, 599, 615, 650, 741, 787, 825, 829, 856, 862, 878, 913, 923, 934, 951, 974, 996, 1010, 1023, 1064, 1067, 1085, 1090, 1106, 1116, 1126, 1131, 1147, 1168, 1170, 1173, 1196, 1231, 1250, 1269, 1276, 1294, 1310, 1316, 1320, 1325, 1338, 1369, 1372, 1376, 1388, 1388, 1394, 1397, 1402, 1408, 1422, 1432, 1440, 1482, 1489, 1492, 1494, 1497, 1506, 1514, 1593, 1669, 2975, 2986, 3016, 3017, 3021, 3027, 3031, 3033, 3038, 3049, 3057, 3065, 3066, 3076, 3082, 3106, 3116, 3124, 3502, 3540, 3589, 3652
Zero-point energy: 215.8 kcal/mol
Entropy at 298.15 K (vibrations below 60 cm^-1 counted as 60): 535.4 J/(mol K)
Rotational constants (GHz): 0.620, 0.299, 0.228

39
C11H22N2O3S
H 0.8287 -4.0892 -1.4996
H -0.4927 -2.5609 -0.0639
H 0.8479 -1.7441 1.6743
S -1.9908 2.5352 -1.4177
O -1.8741 2.0819 -2.7694
N -3.4739 2.0731 -0.8621
C 1.0808 -3.0286 -1.4627
H -1.6123 -0.3470 0.1946
C 0.0703 1.4355 1.9683
H -1.7308 -0.0601 -1.5353
H 0.0952 1.8899 -0.8327
C -0.8672 1.5732 -0.4174
C -0.1326 -2.2099 -1.0363
H 1.6643 0.5887 -0.1029
C 0.1914 -0.7195 -0.9469
H 0.5680 1.6081 3.9188
O -0.0515 0.0129 1.9783
C -1.0899 0.0730 -0.6626
H -0.9536 -2.3560 -1.7416
H 2.0172 -3.1960 0.4651
H -0.9077 3.1091 1.0916
C 1.3694 -0.4594 0.0046
H 0.5410 -0.4037 -1.9383
H -1.0272 1.7457 3.6300
O -1.8185 3.9156 -1.0871
H -1.9610 1.7285 1.4185
C 2.2567 -2.7931 -0.5222
H 3.4046 -1.1391 0.2750
C 2.5781 -1.3040 -0.4204
H 1.3694 -2.7350 -2.4765
H 2.9169 -0.9527 -1.3987
H -3.9665 2.8580 -0.4617
C -0.9790 2.0245 1.0378
H -4.0060 1.6129 -1.5860
H 3.1368 -3.3346 -0.8713
H 1.9651 -0.4381 2.0636
N -0.1115 1.9964 3.2783
C 1.0696 -0.6957 1.4823
H 1.0753 1.7046 1.6324

### CS(=O)(=O)[C@@H](N)C(=O)OC[N+](=O)[O-], C4H8N2O6S

Harmonic vibrations (cm^-1): 36, 54, 61, 83, 118, 150, 182, 200, 239, 279, 299, 321, 337, 346, 366, 412, 458, 516, 570, 576, 630, 703, 735, 751, 827, 880, 897, 924, 971, 983, 1105, 1120, 1132, 1177, 1208, 1255, 1283, 1309, 1355, 1380, 1385, 1408, 1428, 1458, 1465, 1477, 1643, 1647, 1818, 3065, 3077, 3124, 3167, 3189, 3210, 3513, 3610
Zero-point energy: 94.2 kcal/mol
Entropy at 298.15 K (vibrations below 60 cm^-1 counted as 60): 486.4 J/(mol K)
Rotational constants (GHz): 1.362, 0.477, 0.421

21
C4H8N2O6S
O 0.9451 -0.3307 1.4170
N -0.4858 2.3550 1.7109
H -0.5025 0.7330 3.0130
O -0.4496 3.2405 2.5445
C -0.2998 -1.4520 -0.2978
H 1.2959 0.8525 -2.8422
H 1.5610 -2.1694 0.0512
N 0.6504 -2.5160 -0.2192
H -1.3279 -1.8189 -0.2941
O -1.4119 0.3043 -1.9503
O -0.0752 -1.5792 -2.8787
H 0.7121 -2.9993 -1.1056
H 1.0726 1.2230 -1.1056
C -1.1286 1.0763 2.1955
H 2.0468 -0.2022 -1.6181
H -2.1249 1.3472 2.5201
O -0.0643 2.4073 0.5735
S -0.2655 -0.5491 -1.8965
C -0.0989 -0.5015 0.8533
O -1.2452 0.1437 1.1715
C 1.1962 0.4356 -1.8426

### O=C[C@@H]1CC[C@@H](C2CC2)C[C@H]1c1ccccc1, C16H20O

Harmonic vibrations (cm^-1): 35, 52, 58, 63, 86, 105, 147, 188, 215, 233, 262, 268, 308, 363, 380, 411, 429, 465, 486, 504, 556, 625, 628, 704, 713, 765, 777, 784, 828, 832, 842, 860, 885, 893, 926, 938, 952, 955, 988, 997, 1006, 1006, 1018, 1039, 1050, 1050, 1073, 1075, 1096, 1111, 1122, 1137, 1155, 1166, 1175, 1185, 1201, 1202, 1222, 1224, 1254, 1263, 1281, 1298, 1315, 1325, 1330, 1349, 1355, 1372, 1384, 1388, 1402, 1424, 1438, 1473, 1484, 1488, 1492, 1500, 1519, 1532, 1631, 1652, 1770, 2943, 2983, 2993, 3007, 3011, 3020, 3042, 3070, 3075, 3091, 3138, 3139, 3144, 3169, 3170, 3186, 3195, 3208, 3224, 3237
Zero-point energy: 202.4 kcal/mol
Entropy at 298.15 K (vibrations below 60 cm^-1 counted as 60): 525.9 J/(mol K)
Rotational constants (GHz): 0.682, 0.292, 0.228

37
C16H20O
H 4.9924 1.1439 -1.4615
H 3.7183 0.6626 -2.6695
H 1.2558 2.4980 -0.1394
C -2.9821 -2.3378 2.8101
C -1.2240 1.2563 -0.3865
H -3.5226 -3.6683 1.2157
C 0.7628 -0.2052 0.1318
H 3.3117 0.9751 0.3741
C -0.7350 -0.1962 -0.1895
H -0.9877 0.3779 2.4740
H 1.4710 0.0113 -1.8756
C 3.8803 -0.7104 -0.9288
C -1.5421 -0.5070 2.1888
C -0.3914 1.9853 -1.4309
C -1.5235 -0.9422 0.8613
C 4.0844 0.5938 -1.6550
H 3.3787 -1.5051 -1.4628
H -2.2417 -2.4370 -0.4952
C 1.5963 0.5280 -0.9145
H -0.7501 3.0099 -1.5322
H -2.2670 -0.8436 4.1767
C -2.2447 -2.0876 0.5297
C -2.2645 -1.1965 3.1549
H 4.6511 -1.0368 -0.2480
C -2.6931 1.2611 -0.7310
H 0.9216 0.2707 1.1057
C 3.0601 0.4920 -0.5631
C -2.9688 -2.7827 1.4941
H -3.5449 -2.8736 3.5609
H -0.8769 -0.7147 -1.1444
H -3.3667 0.8541 0.0428
H 1.1034 -1.2384 0.2280
H 1.6725 2.4702 -1.8447
H -1.1305 1.7642 0.5827
H -0.5514 1.5089 -2.4012
O -3.1409 1.6624 -1.7795
C 1.0894 1.9574 -1.0780

### O=C[C@@H]1CC[C@H](C2CC2)C[C@@H]1c1ccccc1, C16H20O

Harmonic vibrations (cm^-1): 36, 55, 64, 75, 89, 105, 162, 180, 210, 235, 263, 299, 305, 344, 405, 410, 436, 467, 488, 518, 580, 626, 630, 701, 713, 749, 778, 790, 811, 830, 836, 860, 885, 911, 928, 932, 949, 967, 976, 989, 990, 1006, 1018, 1019, 1048, 1051, 1072, 1078, 1098, 1111, 1120, 1137, 1161, 1168, 1173, 1177, 1202, 1204, 1221, 1224, 1248, 1264, 1273, 1304, 1314, 1319, 1329, 1355, 1362, 1375, 1381, 1396, 1404, 1427, 1438, 1473, 1483, 1485, 1491, 1505, 1519, 1533, 1631, 1653, 1768, 2944, 2979, 2999, 3005, 3013, 3031, 3039, 3069, 3085, 3097, 3138, 3141, 3145, 3162, 3182, 3191, 3200, 3209, 3225, 3238
Zero-point energy: 202.6 kcal/mol
Entropy at 298.15 K (vibrations below 60 cm^-1 counted as 60): 521.7 J/(mol K)
Rotational constants (GHz): 0.772, 0.284, 0.238

37
C16H20O
C 0.2331 0.7118 0.1137
H 1.4786 -4.7668 2.0061
C 0.7040 -2.9121 1.2642
C 1.7193 -3.8100 1.5643
H 0.5063 4.6298 0.8229
H -0.3243 -3.1774 1.4791
H 0.7783 -1.9828 -1.9221
O -0.4830 -1.0418 -3.1647
H -2.8932 -0.4737 -0.1944
C -0.2885 3.9040 0.8995
C 3.3374 -2.2371 0.7453
C -1.8444 1.0890 -1.2369
H -2.4797 3.8416 0.5366
C -0.1695 -1.4352 -2.0653
H -2.7432 1.7015 -1.3285
H 0.0108 3.2145 -1.1736
H -1.5865 5.0161 -0.5293
H 0.8563 0.7820 -0.7852
H 2.5661 -0.3806 0.0157
H 4.3637 -1.9646 0.5429
H -0.8388 -0.7460 1.2288
C -0.9924 1.6028 -0.0796
H 3.8390 -4.1692 1.5347
C -2.2293 -0.3765 -1.0578
C 3.0444 -3.4748 1.3019
C -0.5903 3.0384 -0.2891
C -1.0112 -1.2628 -0.8223
H -1.3359 -2.2797 -0.5691
H 0.8341 1.0832 0.9465
H -1.5911 1.5558 0.8403
H -1.2847 1.2034 -2.1679
H -2.7742 -0.7303 -1.9324
C 2.3151 -1.3396 0.4463
C 0.9833 -1.6659 0.6967
H -0.4038 3.4570 1.8767
C -0.1667 -0.7395 0.3635
C -1.5394 4.1355 0.0923

### O=C[C@@H]1CC[C@H](C2CC2)C[C@H]1c1ccccc1, C16H20O

Harmonic vibrations (cm^-1): 33, 56, 66, 82, 89, 133, 161, 188, 202, 226, 266, 295, 321, 397, 410, 419, 438, 466, 498, 521, 551, 627, 674, 701, 714, 736, 779, 792, 807, 830, 841, 860, 882, 910, 913, 933, 938, 965, 978, 982, 990, 1005, 1018, 1032, 1048, 1052, 1067, 1073, 1094, 1102, 1118, 1137, 1154, 1164, 1174, 1190, 1201, 1206, 1216, 1223, 1228, 1271, 1284, 1302, 1316, 1328, 1339, 1354, 1365, 1378, 1384, 1396, 1396, 1419, 1438, 1473, 1481, 1491, 1495, 1505, 1518, 1534, 1629, 1652, 1776, 2897, 3002, 3012, 3015, 3032, 3034, 3042, 3071, 3077, 3080, 3137, 3140, 3144, 3165, 3181, 3191, 3204, 3211, 3224, 3237
Zero-point energy: 202.7 kcal/mol
Entropy at 298.15 K (vibrations below 60 cm^-1 counted as 60): 517.1 J/(mol K)
Rotational constants (GHz): 0.588, 0.374, 0.262

37
C16H20O
H -2.3434 -0.8321 -1.4776
C -0.6165 -0.0322 1.2819
H -1.1490 -1.9537 0.5250
C 2.8876 1.5485 1.2481
C -0.0063 -2.1900 -1.9000
H -0.5309 2.0950 2.9253
O -3.2890 -0.9193 1.6514
C 0.4224 1.9435 2.4340
C -1.6733 1.0893 -0.7573
H 2.1892 -2.1490 -1.6139
H -0.8191 1.7567 -0.8922
H 0.3397 -2.7725 -4.0228
H 1.5387 -3.7902 -2.0555
C -0.3304 -1.2429 0.3865
H -0.9258 -0.4235 2.2548
H 3.5378 3.2750 2.3471
H -3.9960 0.5548 0.4880
H -1.3766 0.0640 -2.6376
H -1.9023 1.7116 1.2737
H 1.9976 -0.1365 0.2884
H 0.6311 -0.2732 -1.2865
C 2.7156 2.6100 2.1247
C -1.8108 0.7629 0.7319
H -2.5581 1.6332 -1.0962
H 0.9981 -1.1372 -3.5686
C -0.2282 -0.9291 -1.1082
C 0.6717 -2.1125 -3.2364
C 1.3880 -2.7218 -2.0596
C 1.4744 2.8003 2.7251
H 3.8492 1.3800 0.7836
H 1.3281 3.6113 3.4248
C -3.1287 0.0684 0.9766
H 0.5765 -1.7491 0.7231
C 1.8275 0.6902 0.9618
C 0.5724 0.8787 1.5380
H -0.7918 -2.9307 -1.8034
C -1.4695 -0.1779 -1.5776